Calculated deprotonation enthalpies (isolated molecules, 298.15 K, ±0.5 kcal/mol)

O=[N+]([O-])COc1cccc(Br)c1:

{"ion_formed": "O=[N+]([O-])[CH-]Oc1cccc(Br)c1", "atom": "C", "deprotonation_enthalpy_kcal_per_mol": 345.5}

O=C(CC1CC1)NC[N+](=O)[O-]:

{"ion_formed": "O=C(CC1CC1)[N-]C[N+](=O)[O-]", "atom": "N", "deprotonation_enthalpy_kcal_per_mol": 343.7}
{"ion_formed": "O=C(CC1CC1)N[CH-][N+](=O)[O-]", "atom": "C", "deprotonation_enthalpy_kcal_per_mol": 345.5}
{"ion_formed": "O=C([CH-]C1CC1)NC[N+](=O)[O-]", "atom": "C", "deprotonation_enthalpy_kcal_per_mol": 360.6}

CCc1ccc2cc(S)oc2c1:

{"ion_formed": "CCc1ccc2cc([S-])oc2c1", "atom": "S", "deprotonation_enthalpy_kcal_per_mol": 329.0}

OCSSCO:

{"ion_formed": "[O-]CSSCO", "atom": "O", "deprotonation_enthalpy_kcal_per_mol": 339.9}

c1c(C2CC2)n[nH]c1C1CC1:

{"ion_formed": "c1c(C2CC2)n[n-]c1C1CC1", "atom": "N", "deprotonation_enthalpy_kcal_per_mol": 352.6}